Enthalpies of isomers, computed (gas phase, 298.15 K)

C7H13F2N3O2 (±1 kJ/mol)

isomer: enthalpy above the lowest of these (kJ/mol)
CN(C)[C@]1(F)NCC[C@H]([N+](=O)[O-])[C@H]1F: 0.0
CN(C)[C@]1(F)NCC[C@H]([N+](=O)[O-])[C@@H]1F: 0.8
CN(C)[C@]1(F)NCC[C@@H]([N+](=O)[O-])[C@@H]1F: 8.0
CN(C)[C@]1(F)NCC[C@@H]([N+](=O)[O-])[C@H]1F: 2.8

C9H13F2N3O3 (±3 kJ/mol)

CC(=O)N[C@H]1CN[C@@H](C=O)[C@@H]1C(F)(F)C(N)=O: 0.0
CON(c1cnn(C)c1)[C@H](O)C(F)(F)C(C)=O: 358.2

C4H6F3NO (±0.8 kJ/mol)

NC/C=C\OC(F)(F)F: 0.0
NC/C=C/OC(F)(F)F: 0.0

C6H12NO2P (±0.8 kJ/mol)

CP(C)/C=N/CCC(=O)O: 0.0
CP(C)/C=N\CCC(=O)O: 10.2

C13H15FO (±1 kJ/mol)

CC[C@H]1CC[C@@H](c2ccc(F)cc2)C1=O: 2.0
CC[C@H]1CC[C@H](c2ccc(F)cc2)C1=O: 0.0

C13H17F3N2OS (±1.3 kJ/mol)

C=C[C@H]1SCC[C@]2(OC(F)(F)F)N[C@H](C#N)CCC[C@H]12: 0.0
C=C[C@H]1SCC[C@@]2(OC(F)(F)F)N[C@H](C#N)CCC[C@@H]12: 24.3
C=C[C@H]1SCC[C@]2(OC(F)(F)F)N[C@@H](C#N)CCC[C@H]12: 14.8
C=C[C@H]1SCC[C@]2(OC(F)(F)F)N[C@H](C#N)CCC[C@@H]12: 4.9